Calculated conformers (isolated molecules, atoms numbered as in the SMILES, hydrogens last, machine-learned potential, ±0.004 eV)

CC(C)c1cccc(C(=O)CCl)c1

conformer: shape | relative energy (eV)
1: C1-C2-C4-C5 -121°; C7-C8-C9-O10 1°; C8-C9-C11-Cl12 71° | 0.000
2: C1-C2-C4-C5 119°; C7-C8-C9-O10 -179°; C8-C9-C11-Cl12 72° | 0.004
3: C1-C2-C4-C5 63°; C7-C8-C9-O10 -176°; C8-C9-C11-Cl12 70° | 0.005
4: C1-C2-C4-C5 68°; C7-C8-C9-O10 4°; C8-C9-C11-Cl12 69° | 0.009
5: C1-C2-C4-C5 -118°; C7-C8-C9-O10 -180°; C8-C9-C11-Cl12 -180° | 0.034

CC(C)c1cccc(C(=O)CO)c1

1: C1-C2-C4-C5 -63°; C7-C8-C9-O10 -180°; C8-C9-C11-O12 180°; C9-C11-O12-H26 0°; hydrogen bond O12-H···O10 1.98 Å | 0.000
2: C1-C2-C4-C5 118°; C7-C8-C9-O10 0°; C8-C9-C11-O12 180°; C9-C11-O12-H26 0°; hydrogen bond O12-H···O10 1.98 Å | 0.003
3: C1-C2-C4-C5 -62°; C7-C8-C9-O10 0°; C8-C9-C11-O12 -180°; C9-C11-O12-H26 0°; hydrogen bond O12-H···O10 1.98 Å | 0.005
4: C1-C2-C4-C5 85°; C7-C8-C9-O10 180°; C8-C9-C11-O12 180°; C9-C11-O12-H26 0°; hydrogen bond O12-H···O10 1.98 Å | 0.010
5: C1-C2-C4-C5 -35°; C7-C8-C9-O10 180°; C8-C9-C11-O12 -180°; C9-C11-O12-H26 0°; hydrogen bond O12-H···O10 1.98 Å | 0.014

CCC(=O)c1cccc(C#N)c1

1: C1-C2-C3-O4 0°; C2-C3-C5-C6 180° | 0.000
2: C1-C2-C3-O4 0°; C2-C3-C5-C6 0° | 0.015
3: C1-C2-C3-O4 -99°; C2-C3-C5-C6 -177° | 0.048
4: C1-C2-C3-O4 100°; C2-C3-C5-C6 -6° | 0.064

CCC(=O)c1cccc(C(C)(C)C)c1

1: C1-C2-C3-O4 0°; C2-C3-C5-C6 0°; C8-C9-C10-C11 180° | 0.000
2: C1-C2-C3-O4 0°; C2-C3-C5-C6 0°; C8-C9-C10-C11 0° | 0.001
3: C1-C2-C3-O4 0°; C2-C3-C5-C6 -180°; C8-C9-C10-C11 0° | 0.009
4: C1-C2-C3-O4 0°; C2-C3-C5-C6 -180°; C8-C9-C10-C11 180° | 0.010
5: C1-C2-C3-O4 99°; C2-C3-C5-C6 -4°; C8-C9-C10-C11 179° | 0.046

CCC(=O)c1cccc(C2CC2)c1

1: C1-C2-C3-O4 0°; C2-C3-C5-C6 0°; C8-C9-C10-C11 146° | 0.000
2: C1-C2-C3-O4 -1°; C2-C3-C5-C6 0°; C8-C9-C10-C11 -35° | 0.009
3: C1-C2-C3-O4 0°; C2-C3-C5-C6 -180°; C8-C9-C10-C11 145° | 0.015
4: C1-C2-C3-O4 1°; C2-C3-C5-C6 179°; C8-C9-C10-C11 -126° | 0.054
5: C1-C2-C3-O4 0°; C2-C3-C5-C6 0°; C8-C9-C10-C11 -127° | 0.055

CCC(=O)c1cccc(C=O)c1

1: C1-C2-C3-O4 0°; C2-C3-C5-C6 180°; C8-C9-C10-O11 -179° | 0.000
2: C1-C2-C3-O4 0°; C2-C3-C5-C6 0°; C8-C9-C10-O11 1° | 0.008
3: C1-C2-C3-O4 -101°; C2-C3-C5-C6 -172°; C8-C9-C10-O11 179° | 0.046
4: C1-C2-C3-O4 0°; C2-C3-C5-C6 0°; C8-C9-C10-O11 -180° | 0.052
5: C1-C2-C3-O4 99°; C2-C3-C5-C6 -4°; C8-C9-C10-O11 0° | 0.056